Computed deprotonation enthalpies (isolated molecules, 298.15 K, ±2 kJ/mol)

N#CCNCF

ion formed: atom | deprotonation enthalpy (kJ/mol)
- N#CC[N-]CF: N | 1507.2
- N#C[CH-]NCF: C | 1532.7

C=CCC=CC1CC1N

- C=CCC=CC1CC1[NH-]: N | 1627.2

NCC(N)C(=O)NCS

- NCC(N)C(=O)NC[S-]: S | 1439.1
- NCC(N)C(=O)[N-]CS: N | 1456.5
- NC[C-](N)C(=O)NCS: C | 1542.1